# Electron affinities of radicals (computed, isolated molecules, 298.15 K, ±2 kJ/mol)

| radical | anion | electron affinity (kJ/mol) |
| --- | --- | --- |
| N#CC1CCN([O])CC1 | N#CC1CCN([O-])CC1 | 99.8 |
| N#C[C]1CCN(O)CC1 | N#C[C-]1CCN(O)CC1 | 140.4 |
| N#C[CH]OCCl | N#C[CH-]OCCl | 169.6 |